**Electron affinities of radicals, computed (isolated molecules, 298.15 K, ±0.5 kcal/mol)**

| radical | anion | electron affinity (kcal/mol) |
| --- | --- | --- |
| [C]#Cc1cccc2ccc(C(C)C)cc12 | [C-]#Cc1cccc2ccc(C(C)C)cc12 | 74.3 |
| [O]N=Cc1conn1 | [O-]N=Cc1conn1 | 54.6 |